**Conformers (computed, isolated molecules, atoms numbered as in the SMILES, hydrogens last, ±0.1 kcal/mol)**

COC/C(=N\CSC)OC:

conformer: shape, ΔE (kcal/mol)
1: C1-O2-C3-C4 -65°; O2-C3-C4-N5 -54°; C4-N5-C6-S7 105°; N5-C6-S7-C8 67°; C3-C4-O9-C10 179°, 0.00
2: C1-O2-C3-C4 65°; O2-C3-C4-N5 64°; C4-N5-C6-S7 86°; N5-C6-S7-C8 62°; C3-C4-O9-C10 -180°, 0.24
3: C1-O2-C3-C4 -179°; O2-C3-C4-N5 70°; C4-N5-C6-S7 87°; N5-C6-S7-C8 62°; C3-C4-O9-C10 -180°, 0.81
4: C1-O2-C3-C4 64°; O2-C3-C4-N5 58°; C4-N5-C6-S7 116°; N5-C6-S7-C8 -70°; C3-C4-O9-C10 -179°, 0.93

NS(=O)(=O)C1(N[C@@H]2SS[C@@H]3CCCC[C@H]23)CCCCCC1:

1: H22-N1-S2-O3 -146°; N1-S2-C5-N6 -70°; S2-C5-N6-C7 69°; C5-N6-C7-S8 -103°; S9 on C10 axial; C7 on C15 equatorial, 0.00
2: H22-N1-S2-O3 -10°; N1-S2-C5-N6 -64°; S2-C5-N6-C7 77°; C5-N6-C7-S8 -105°, 2.10
3: H22-N1-S2-O3 -127°; N1-S2-C5-N6 -180°; S2-C5-N6-C7 71°; C5-N6-C7-S8 -100°; S9 on C10 axial; C7 on C15 equatorial, 2.59
4: H22-N1-S2-O3 122°; N1-S2-C5-N6 -49°; S2-C5-N6-C7 -67°; C5-N6-C7-S8 -128°; S9 on C10 axial; C7 on C15 equatorial, 4.56

NS(=O)(=O)C1(N[C@@H]2SS[C@H]3CCCC[C@@H]32)CCCCCC1:

1: H22-N1-S2-O3 170°; N1-S2-C5-N6 -75°; S2-C5-N6-C7 106°; C5-N6-C7-S8 -77°; S9 on C10 equatorial; C7 on C15 equatorial; hydrogen bond N6-H···O4 2.27 Å, 0.00
2: H22-N1-S2-O3 -138°; N1-S2-C5-N6 -69°; S2-C5-N6-C7 75°; C5-N6-C7-S8 -97°; S9 on C10 equatorial; C7 on C15 equatorial, 0.34
3: H22-N1-S2-O3 -5°; N1-S2-C5-N6 -166°; S2-C5-N6-C7 -52°; C5-N6-C7-S8 -75°; S9 on C10 equatorial; C7 on C15 equatorial, 1.31
4: H22-N1-S2-O3 -128°; N1-S2-C5-N6 176°; S2-C5-N6-C7 60°; C5-N6-C7-S8 -99°; S9 on C10 equatorial; C7 on C15 equatorial, 1.47
5: H22-N1-S2-O3 127°; N1-S2-C5-N6 -168°; S2-C5-N6-C7 -59°; C5-N6-C7-S8 -95°; S9 on C10 equatorial; C7 on C15 equatorial, 3.90

NS(=O)(=O)C1(N[C@@H]2SS[C@H]3CCCC[C@H]32)CCCCCC1:

1: H22-N1-S2-O3 -16°; N1-S2-C5-N6 -74°; S2-C5-N6-C7 62°; C5-N6-C7-S8 -94°, 0.00
2: H22-N1-S2-O3 175°; N1-S2-C5-N6 -76°; S2-C5-N6-C7 66°; C5-N6-C7-S8 -89°, 1.00
3: H22-N1-S2-O3 3°; N1-S2-C5-N6 -58°; S2-C5-N6-C7 -76°; C5-N6-C7-S8 -100°, 1.13
4: H22-N1-S2-O3 -3°; N1-S2-C5-N6 -171°; S2-C5-N6-C7 -43°; C5-N6-C7-S8 -64°; S9 on C10 axial; C7 on C15 equatorial, 1.18